**Calculated reaction enthalpies from bond strengths (isolated molecules, 298.15 K, bond dissociation enthalpies in kJ/mol, machine-learned potential, ±3 kJ/mol)**

O=[N+]([O-])c1nc(Cc2ccccc2)cs1 + hydrogen sulfide, S → Sc1nc(Cc2ccccc2)cs1 + O=[NH+][O-]; broken C-N in O=[N+]([O-])c1nc(Cc2ccccc2)cs1 271.2, S-H in hydrogen sulfide, S 380.5; formed C-S in Sc1nc(Cc2ccccc2)cs1 362.3, N-H in O=[NH+][O-] 294.5; ΔH 651.7 - 656.8 = -5.1 kJ/mol